# Isomers, calculated (gas phase, 298.15 K)

## C17H20O (±0.8 kcal/mol)

isomer: ΔH relative to the lowest isomer listed (kcal/mol)
OC(CCc1ccccc1)CCc1ccccc1: 0.0
OC[C@H](CCc1ccccc1)Cc1ccccc1: 3.7
CC(C)COc1cccc(Cc2ccccc2)c1: 5.2
COc1ccc([C@H](c2ccccc2)C(C)C)cc1: 8.7
COc1ccc(CCCCc2ccccc2)cc1: 9.9
C=C[C@H](C#CC)C[C@H](C=C)c1ccc(OC)cc1: 76.3

## C5H7BrO3 (±0.19 kcal/mol)

O=C(O)[C@H]1CO[C@H](Br)C1: 0.0
O=C(O)[C@H]1CO[C@@H](Br)C1: 0.6

## C3H7BO2 (±0.3 kcal/mol)

C/C=C/B(O)O: 0.0
C=C(C)B(O)O: 1.3
C=CCB(O)O: 2.4
OB(O)C1CC1: 8.2
CBOC(C)=O: 30.4
OCB[C@H]1CO1: 110.5

## C13H17NS (±0.2 kcal/mol)

c1ccc(CS[C@H]2NCC[C@@H]3C[C@@H]32)cc1: 0.0
c1ccc(CS[C@H]2NCC[C@H]3C[C@H]32)cc1: 0.4
c1ccc(CS[C@H]2NCC[C@H]3C[C@@H]32)cc1: 30.8
c1ccc(CS[C@H]2NCC[C@@H]3C[C@H]32)cc1: 31.4